Bond strengths (computed, isolated molecules, 298.15 K, some bonds left out, from a machine-learned potential, ±2 kJ/mol)

COC1C(=O)NC(=O)C1N

bond,radicals formed,bond dissociation enthalpy (kJ/mol)
N-H,COC1C(=O)[N]C(=O)C1N + [H] (hydrogen atom),473
N-H,COC1C(=O)NC(=O)C1[NH] + [H] (hydrogen atom),424
C-H,[CH2]OC1C(=O)NC(=O)C1N + [H] (hydrogen atom),409
C-H,CO[C]1C(=O)NC(=O)C1N + [H] (hydrogen atom),365
C-O,[CH3] (methyl radical) + NC1C(=O)NC(=O)C1[O],359
C-N,COC1[CH]C(=O)NC1=O + [NH2] (amino radical),350
C-O,C[O] (methoxy radical) + NC1[CH]C(=O)NC1=O,336
C-H,COC1[C](N)C(=O)NC1=O + [H] (hydrogen atom),335

COC1C(=O)NC(=O)C1N(C)C

bond,radicals formed,bond dissociation enthalpy (kJ/mol)
N-H,COC1C(=O)[N]C(=O)C1N(C)C + [H] (hydrogen atom),441
C-H,[CH2]OC1C(=O)NC(=O)C1N(C)C + [H] (hydrogen atom),407
C-H,[CH2]N(C)C1C(=O)NC(=O)C1OC + [H] (hydrogen atom),399
C-H,CO[C]1C(=O)NC(=O)C1N(C)C + [H] (hydrogen atom),365
C-O,[CH3] (methyl radical) + CN(C)C1C(=O)NC(=O)C1[O],340
C-O,C[O] (methoxy radical) + CN(C)C1[CH]C(=O)NC1=O,328
C-H,COC1[C](N(C)C)C(=O)NC1=O + [H] (hydrogen atom),326
C-N,C[N]C1C(=O)NC(=O)C1OC + [CH3] (methyl radical),324
C-N,COC1[CH]C(=O)NC1=O + C[N]C,311

COC1C(=O)NC(=O)C1OC(F)(F)F

bond,radicals formed,bond dissociation enthalpy (kJ/mol)
C-F,COC1C(=O)NC(=O)C1O[C](F)F + [F] (fluorine atom),533
C-O,COC1C(=O)NC(=O)C1[O] + F[C](F)F,432
C-H,[CH2]OC1C(=O)NC(=O)C1OC(F)(F)F + [H] (hydrogen atom),411
C-H,COC1[C](OC(F)(F)F)C(=O)NC1=O + [H] (hydrogen atom),394
C-O,COC1[CH]C(=O)NC1=O + [O]C(F)(F)F,374
C-O,[CH3] (methyl radical) + [O]C1C(=O)NC(=O)C1OC(F)(F)F,364
C-H,CO[C]1C(=O)NC(=O)C1OC(F)(F)F + [H] (hydrogen atom),363
C-O,C[O] (methoxy radical) + O=C1[CH]C(OC(F)(F)F)C(=O)N1,337

COC1C(=O)NC(=O)C1c1ccc(C)cc1

bond,radicals formed,bond dissociation enthalpy (kJ/mol)
N-H,COC1C(=O)[N]C(=O)C1c1ccc(C)cc1 + [H] (hydrogen atom),474
C-H,COC1C(=O)NC(=O)C1c1c[c]c(C)cc1 + [H] (hydrogen atom),472
C-H,COC1C(=O)NC(=O)C1c1[c]cc(C)cc1 + [H] (hydrogen atom),470
C-C,COC1C(=O)NC(=O)C1c1cc[c]cc1 + [CH3] (methyl radical),433
C-C,COC1[CH]C(=O)NC1=O + Cc1cc[c]cc1,415
C-H,[CH2]OC1C(=O)NC(=O)C1c1ccc(C)cc1 + [H] (hydrogen atom),409
C-H,[CH2]c1ccc(C2C(=O)NC(=O)C2OC)cc1 + [H] (hydrogen atom),375
C-O,[CH3] (methyl radical) + Cc1ccc(C2C(=O)NC(=O)C2[O])cc1,360
C-H,CO[C]1C(=O)NC(=O)C1c1ccc(C)cc1 + [H] (hydrogen atom),357
C-H,COC1[C](c2ccc(C)cc2)C(=O)NC1=O + [H] (hydrogen atom),343
C-O,C[O] (methoxy radical) + Cc1ccc(C2[CH]C(=O)NC2=O)cc1,330

COCC1C(=O)NC(=O)C1C1CCC1

bond,radicals formed,bond dissociation enthalpy (kJ/mol)
N-H,COCC1C(=O)[N]C(=O)C1C1CCC1 + [H] (hydrogen atom),510
C-H,COCC1C(=O)NC(=O)C1C1C[CH]C1 + [H] (hydrogen atom),419
C-H,COCC1C(=O)NC(=O)C1C1[CH]CC1 + [H] (hydrogen atom),418
C-H,COCC1C(=O)NC(=O)C1[C]1CCC1 + [H] (hydrogen atom),411
C-H,[CH2]OCC1C(=O)NC(=O)C1C1CCC1 + [H] (hydrogen atom),406
C-H,CO[CH]C1C(=O)NC(=O)C1C1CCC1 + [H] (hydrogen atom),401
C-H,COC[C]1C(=O)NC(=O)C1C1CCC1 + [H] (hydrogen atom),389
C-H,COCC1[C](C2CCC2)C(=O)NC1=O + [H] (hydrogen atom),380
C-O,C[O] (methoxy radical) + [CH2]C1C(=O)NC(=O)C1C1CCC1,366
C-C,COCC1[CH]C(=O)NC1=O + [CH]1CCC1,363
C-O,[CH3] (methyl radical) + [O]CC1C(=O)NC(=O)C1C1CCC1,355
C-C,[CH2]OC + O=C1[CH]C(C2CCC2)C(=O)N1,346

COCC1C(=O)NC(=O)C1CC#N

bond,radicals formed,bond dissociation enthalpy (kJ/mol)
N-H,COCC1C(=O)[N]C(=O)C1CC#N + [H] (hydrogen atom),514
C-C,[CH2]C1C(=O)NC(=O)C1COC + [C]#N,505
C-H,[CH2]OCC1C(=O)NC(=O)C1CC#N + [H] (hydrogen atom),407
C-H,CO[CH]C1C(=O)NC(=O)C1CC#N + [H] (hydrogen atom),401
C-H,COC[C]1C(=O)NC(=O)C1CC#N + [H] (hydrogen atom),392
C-H,COCC1C(=O)NC(=O)C1[CH]C#N + [H] (hydrogen atom),391
C-H,COCC1[C](CC#N)C(=O)NC1=O + [H] (hydrogen atom),388
C-O,C[O] (methoxy radical) + [CH2]C1C(=O)NC(=O)C1CC#N,368
C-O,[CH3] (methyl radical) + N#CCC1C(=O)NC(=O)C1C[O],357
C-C,[CH2]OC + N#CCC1[CH]C(=O)NC1=O,353
C-C,COCC1[CH]C(=O)NC1=O + [CH2]C#N,329

COCC1C(=O)NC(=O)C1c1ccccc1

bond,radicals formed,bond dissociation enthalpy (kJ/mol)
N-H,COCC1C(=O)[N]C(=O)C1c1ccccc1 + [H] (hydrogen atom),510
C-H,COCC1C(=O)NC(=O)C1c1cc[c]cc1 + [H] (hydrogen atom),473
C-H,COCC1C(=O)NC(=O)C1c1c[c]ccc1 + [H] (hydrogen atom),472
C-H,COCC1C(=O)NC(=O)C1c1[c]cccc1 + [H] (hydrogen atom),468
C-C,COCC1[CH]C(=O)NC1=O + [c]1ccccc1 (phenyl radical),409
C-H,[CH2]OCC1C(=O)NC(=O)C1c1ccccc1 + [H] (hydrogen atom),406
C-H,CO[CH]C1C(=O)NC(=O)C1c1ccccc1 + [H] (hydrogen atom),402
C-H,COC[C]1C(=O)NC(=O)C1c1ccccc1 + [H] (hydrogen atom),389
C-O,C[O] (methoxy radical) + [CH2]C1C(=O)NC(=O)C1c1ccccc1,366
C-O,[CH3] (methyl radical) + [O]CC1C(=O)NC(=O)C1c1ccccc1,355
C-C,[CH2]OC + O=C1[CH]C(c2ccccc2)C(=O)N1,347
C-H,COCC1[C](c2ccccc2)C(=O)NC1=O + [H] (hydrogen atom),346

COc1ccc(C2C(=O)NC(=O)C2C(F)F)cc1

bond,radicals formed,bond dissociation enthalpy (kJ/mol)
C-F,COc1ccc(C2C(=O)NC(=O)C2[CH]F)cc1 + [F] (fluorine atom),506
C-H,COc1[c]cc(C2C(=O)NC(=O)C2C(F)F)cc1 + [H] (hydrogen atom),473
C-H,COc1c[c]c(C2C(=O)NC(=O)C2C(F)F)cc1 + [H] (hydrogen atom),470
C-H,COc1ccc(C2C(=O)NC(=O)C2[C](F)F)cc1 + [H] (hydrogen atom),432
C-O,C[O] (methoxy radical) + O=C1NC(=O)C(C(F)F)C1c1cc[c]cc1,428
C-C,COc1cc[c]cc1 + O=C1[CH]C(C(F)F)C(=O)N1,415
C-H,[CH2]Oc1ccc(C2C(=O)NC(=O)C2C(F)F)cc1 + [H] (hydrogen atom),410
C-H,COc1ccc(C2[C](C(F)F)C(=O)NC2=O)cc1 + [H] (hydrogen atom),402
C-C,COc1ccc(C2[CH]C(=O)NC2=O)cc1 + F[CH]F,370
C-H,COc1ccc([C]2C(=O)NC(=O)C2C(F)F)cc1 + [H] (hydrogen atom),341
C-O,[CH3] (methyl radical) + [O]c1ccc(C2C(=O)NC(=O)C2C(F)F)cc1,275